Computed isomers (isolated molecules, 298.15 K, from a machine-learned potential, ±0.2 kcal/mol)

**C4H9FN4O3**

isomer                                     relative enthalpy (kcal/mol)
C[C@@H]1N[C@](F)(NO)N[C@@H]1[N+](=O)[O-]   0.0
C[C@@H]1N[C@](F)(NO)N[C@H]1[N+](=O)[O-]    2.4
C[C@@H]1N[C@@](F)(NO)N[C@H]1[N+](=O)[O-]   2.6
C[C@@H]1N[C@@](F)(NO)N[C@@H]1[N+](=O)[O-]  4.0

**C5H11NOSi**

isomer               relative enthalpy (kcal/mol)
C=CCC/C([SiH3])=N/O  0.0
C=CCC/C([SiH3])=N\O  0.5

**C4H10OS**

isomer         relative enthalpy (kcal/mol)
CSC[C@@H](C)O  0.0
CS[C@@H](C)CO  2.8
OCCCCS         4.5
COC[C@@H](C)S  11.2
COCCCS         13.0
COCCSC         15.6